Conformers, computed (gas phase, atoms numbered as in the SMILES, hydrogens last, ±0.4 kJ/mol):

**CS[C@H]1C[C@H]1C(F)F**

conformer: shape | energy above the lowest (kJ/mol)
- 1: C1-S2-C3-C4 -153°; C4-C5-C6-F7 157° | 0.0
- 2: C1-S2-C3-C4 72°; C4-C5-C6-F7 154° | 5.1
- 3: C1-S2-C3-C4 69°; C4-C5-C6-F7 -114° | 14.0
- 4: C1-S2-C3-C4 -154°; C4-C5-C6-F7 23° | 14.1

**CS[C@H]1C[C@@H]1C1CC1**

- 1: C1-S2-C3-C4 -145°; C4-C5-C6-C7 54° | 0.0
- 2: C1-S2-C3-C4 74°; C4-C5-C6-C7 55° | 0.4
- 3: C1-S2-C3-C4 -144°; C4-C5-C6-C7 -60° | 0.5
- 4: C1-S2-C3-C4 76°; C4-C5-C6-C7 -54° | 0.9
- 5: C1-S2-C3-C4 -144°; C4-C5-C6-C7 109° | 1.2

**CS[C@H]1C[C@H]1C=O**

- 1: C1-S2-C3-C4 -145°; C4-C5-C6-O7 -148° | 0.0
- 2: C1-S2-C3-C4 75°; C4-C5-C6-O7 -146° | 4.0

**CS[C@H]1C[C@@H]1C=O**

- 1: C1-S2-C3-C4 -147°; C4-C5-C6-O7 -30° | 0.0
- 2: C1-S2-C3-C4 76°; C4-C5-C6-O7 -32° | 2.3
- 3: C1-S2-C3-C4 -143°; C4-C5-C6-O7 148° | 2.4
- 4: C1-S2-C3-C4 76°; C4-C5-C6-O7 146° | 5.2

**CS[C@H]1C[C@@H]1CC#N**

- 1: C1-S2-C3-C4 -145°; C4-C5-C6-C7 -151° | 0.0
- 2: C1-S2-C3-C4 76°; C4-C5-C6-C7 -33° | 1.1
- 3: C1-S2-C3-C4 -146°; C4-C5-C6-C7 -36° | 2.0
- 4: C1-S2-C3-C4 74°; C4-C5-C6-C7 83° | 3.6
- 5: C1-S2-C3-C4 -146°; C4-C5-C6-C7 81° | 3.6

**CS[C@H]1C[C@H]1CC(C)=O**

- 1: C1-S2-C3-C4 -167°; C4-C5-C6-C7 151°; C5-C6-C7-C8 -170° | 0.0
- 2: C1-S2-C3-C4 -151°; C4-C5-C6-C7 -84°; C5-C6-C7-C8 170° | 5.1
- 3: C1-S2-C3-C4 68°; C4-C5-C6-C7 154°; C5-C6-C7-C8 -163° | 5.3
- 4: C1-S2-C3-C4 73°; C4-C5-C6-C7 -91°; C5-C6-C7-C8 170° | 6.3
- 5: C1-S2-C3-C4 -151°; C4-C5-C6-C7 -87°; C5-C6-C7-C8 78° | 7.0